**Enthalpies of isomers (calculated, isolated molecules, 298.15 K)**

C5H10F3NO2Si (±2 kJ/mol)

isomer: relative enthalpy (kJ/mol)
- CO/C(COC(F)(F)F)=N/C[SiH3]: 364
- C[Si](C)(C)N(C(=O)O)C(F)(F)F: 0

C20H27F2NS (±1.4 kJ/mol)

- Cc1ncc(CS[C@H]2CCC[C@H]3CCC[C@H]32)c2c1C[C@H](C(F)F)C2: 5
- Cc1ncc(CS[C@H]2CCC[C@@H]3CCC[C@@H]32)c2c1C[C@H](C(F)F)C2: 5
- Cc1ncc(CS[C@H]2CCC[C@H]3CCC[C@@H]32)c2c1C[C@@H](C(F)F)C2: 4
- Cc1ncc(CS[C@H]2CCC[C@H]3CCC[C@@H]32)c2c1C[C@H](C(F)F)C2: 0

C5H6O2 (±0.7 kJ/mol)

- CC(=O)/C=C\C=O: 14
- CC(=O)/C=C/C=O: 0